Calculated positions (Å) and forces (eV/Å, ±0.009), distorted molecules. Atoms in the order of the SMILES, hydrogens last

# C[C@H]1C[C@@H]1/C=C\CO

Energy above the relaxed shape: 0.883 eV

{"atoms": ["C", "C", "C", "C", "C", "C", "C", "O", "H", "H", "H", "H", "H", "H", "H", "H", "H", "H", "H", "H"],
 "positions": [[-1.153, -1.769, -1.722], [-1.118, -0.346, -1.41], [-1.867, 0.074, -0.186], [-0.415, 0.031, -0.06], [0.442, 1.274, 0.059], [1.561, 1.43, 0.626], [2.224, 0.415, 1.516], [1.312, -0.038, 2.516], [-0.248, -2.129, -2.219], [-1.329, -2.371, -0.807], [-1.99, -1.93, -2.43], [-1.011, 0.355, -2.157], [-2.298, 1.163, -0.238], [-2.532, -0.669, 0.307], [-0.045, -0.788, 0.563], [0.012, 2.117, -0.547], [1.975, 2.372, 0.595], [2.345, -0.51, 0.882], [3.218, 0.674, 1.854], [0.989, 0.73, 2.936]],
 "forces": [[-0.537, -1.495, -0.862], [0.749, -0.131, 3.465], [-2.722, 2.647, -0.231], [1.889, -0.229, 0.417], [-5.888, -0.655, -3.742], [3.433, -0.64, 2.856], [-0.967, -2.162, -1.853], [1.087, -0.833, -0.217], [-0.049, 0.024, 0.154], [0.109, 0.31, -0.627], [0.293, -0.309, 0.382], [0.175, 1.28, -1.559], [0.561, -2.242, 0.232], [0.726, 0.724, -0.3], [-0.04, 0.057, -0.528], [0.487, -0.643, 0.699], [1.115, 1.948, -0.178], [0.219, 0.798, 0.611], [0.007, 0.386, 0.462], [-0.648, 1.164, 0.818]]}

# O=C(/C=C/B(O)O)CC(F)(F)F

Energy above the relaxed shape: 0.432 eV

{"atoms": ["O", "C", "C", "C", "B", "O", "O", "C", "C", "F", "F", "F", "H", "H", "H", "H", "H", "H"],
 "positions": [[1.624, 0.44, 1.569], [0.733, 0.742, 0.826], [0.292, -0.098, -0.323], [0.871, -1.275, -0.597], [0.464, -2.155, -1.796], [0.948, -3.367, -2.019], [-0.501, -1.661, -2.572], [0.022, 2.061, 1.072], [-1.37, 1.819, 1.699], [-2.01, 3.028, 1.964], [-1.291, 1.196, 2.848], [-2.194, 1.127, 0.917], [-0.529, 0.309, -0.938], [1.669, -1.562, 0.123], [1.647, -3.654, -1.362], [-0.674, -2.311, -3.366], [-0.197, 2.629, 0.129], [0.554, 2.701, 1.741]],
 "forces": [[0.899, -0.566, 0.551], [-0.485, 0.488, -0.336], [-0.595, 0.51, -0.34], [0.907, 0.317, 1.201], [-0.305, 0.946, 1.003], [2.218, -2.262, 0.885], [-1.28, -1.652, -3.505], [-2.17, 0.294, -1.125], [-0.155, 1.799, -0.186], [0.869, -1.228, -0.486], [0.155, -0.471, 0.671], [0.089, -0.019, -0.202], [0.549, -0.37, 0.291], [-0.485, 0.109, -0.551], [-1.421, 0.596, -1.35], [0.382, 1.973, 2.374], [0.338, -0.596, 0.694], [0.492, 0.134, 0.413]]}